## Bonds broken and formed, computed (isolated molecules, 298.15 K, bond dissociation enthalpies in kJ/mol, machine-learned potential, ±3 kJ/mol)

C#Cc1cccc(C(=O)OCN)c1 + N → C#CN + NCOC(=O)c1ccccc1; broken C-C in C#Cc1cccc(C(=O)OCN)c1 584, N-H in N 449; formed C-N in C#CN 505, C-H in NCOC(=O)c1ccccc1 466; ΔH 1033 - 971 = 62 kJ/mol

C#Cc1cccc(C(=O)OCNC(C)=O)c1 + OO → CC(=O)NCOO + C#Cc1cccc(C(=O)O)c1; broken O-C in C#Cc1cccc(C(=O)OCNC(C)=O)c1 426, O-O in OO 210; formed O-O in CC(=O)NCOO 190, C-O in C#Cc1cccc(C(=O)O)c1 459; ΔH 636 - 649 = -13 kJ/mol